Geometry and vibrations, calculated (isolated molecules, Å, at the energy minimum)

**C=C[C@@H](OC(=O)Cc1ccc(F)cc1)[N+](=O)[O-], C11H10FNO4**

27
C=C[C@@H](OC(=O)Cc1ccc(F)cc1)[N+](=O)[O-] C11H10FNO4
C -3.182 -1.410 -2.864
C -2.705 -2.362 -2.069
C -1.676 -2.116 -1.016
O -1.387 -0.765 -0.901
C -0.282 -0.476 -0.143
O 0.449 -1.321 0.284
C -0.189 1.011 0.068
C 1.114 1.449 0.670
C 1.441 1.097 1.980
C 2.648 1.488 2.542
C 3.523 2.236 1.773
F 4.693 2.616 2.311
C 3.234 2.604 0.474
C 2.019 2.201 -0.072
N -2.234 -2.627 0.321
O -2.408 -3.831 0.371
O -2.463 -1.824 1.201
H -2.851 -0.386 -2.780
H -3.916 -1.648 -3.619
H -3.032 -3.389 -2.146
H -0.778 -2.716 -1.151
H -1.032 1.268 0.714
H -0.374 1.503 -0.886
H 0.750 0.504 2.563
H 2.916 1.222 3.553
H 3.945 3.189 -0.090
H 1.778 2.481 -1.089

Vibrational wavenumbers, cm⁻¹: 14, 24, 46, 50, 71, 94, 104, 132, 170, 229, 291, 294, 326, 347, 365, 420, 424, 458, 500, 529, 560, 591, 620, 644, 653, 704, 743, 794, 817, 829, 846, 872, 917, 931, 943, 963, 969, 977, 1006, 1023, 1036, 1050, 1114, 1156, 1180, 1198, 1212, 1241, 1268, 1309, 1320, 1321, 1336, 1370, 1397, 1401, 1450, 1454, 1461, 1557, 1636, 1647, 1664, 1698, 1834, 3049, 3107, 3116, 3168, 3180, 3189, 3205, 3217, 3218, 3265
Zero-point energy: 124.8 kcal/mol
Entropy at 298.15 K (vibrations below 60 cm^-1 counted as 60): 532.4 J/(mol K)
Rotational constants (GHz): 1.289, 0.190, 0.174

**C=C[C@@H](OC(=O)Cc1ccc(N)cc1)[N+](=O)[O-], C11H12N2O4**

29
C=C[C@@H](OC(=O)Cc1ccc(N)cc1)[N+](=O)[O-] C11H12N2O4
C 3.555 0.194 2.250
C 2.644 -0.757 2.071
C 1.211 -0.553 2.412
O 0.426 -1.024 1.362
C -0.902 -0.712 1.455
O -1.350 -0.080 2.370
C -1.654 -1.223 0.259
C -1.415 -0.323 -0.929
C -0.455 -0.634 -1.889
C -0.220 0.209 -2.966
C -0.944 1.394 -3.109
N -0.672 2.272 -4.159
C -1.901 1.714 -2.144
C -2.130 0.865 -1.071
N 0.894 -1.363 3.677
O 1.242 -0.843 4.720
O 0.368 -2.450 3.547
H 3.284 1.162 2.649
H 4.593 0.025 2.006
H 2.900 -1.731 1.675
H 0.968 0.467 2.691
H -1.318 -2.235 0.043
H -2.707 -1.243 0.527
H 0.117 -1.548 -1.795
H 0.529 -0.052 -3.703
H -0.277 1.833 -4.974
H -1.439 2.875 -4.404
H -2.467 2.632 -2.236
H -2.876 1.130 -0.333

Vibrational wavenumbers, cm⁻¹: 14, 16, 26, 53, 64, 83, 95, 141, 146, 232, 264, 282, 318, 332, 368, 376, 402, 416, 417, 469, 506, 521, 617, 624, 649, 653, 688, 724, 752, 805, 823, 830, 842, 873, 902, 920, 950, 959, 971, 972, 980, 1008, 1035, 1091, 1131, 1146, 1155, 1200, 1202, 1227, 1272, 1298, 1308, 1315, 1326, 1342, 1358, 1362, 1395, 1469, 1474, 1480, 1559, 1635, 1638, 1658, 1676, 1702, 1819, 3080, 3143, 3144, 3157, 3170, 3171, 3186, 3188, 3189, 3253, 3569, 3672
Zero-point energy: 140.5 kcal/mol
Entropy at 298.15 K (vibrations below 60 cm^-1 counted as 60): 543.9 J/(mol K)
Rotational constants (GHz): 0.965, 0.228, 0.205

**C=C[C@@H](OC(=O)Cc1ccc(OC)cc1)[C@@H]1CO1, C14H16O4**

34
C=C[C@@H](OC(=O)Cc1ccc(OC)cc1)[C@@H]1CO1 C14H16O4
C -3.415 -0.292 -3.649
C -2.382 -0.320 -2.811
C -2.317 0.504 -1.566
O -1.920 -0.354 -0.491
C -2.375 -0.020 0.739
O -3.232 0.795 0.945
C -1.656 -0.826 1.795
C -0.170 -0.583 1.746
C 0.350 0.662 2.113
C 1.705 0.923 2.021
C 2.578 -0.064 1.556
O 3.890 0.288 1.500
C 4.796 -0.695 1.041
C 2.080 -1.309 1.188
C 0.708 -1.552 1.285
C -1.286 1.602 -1.709
C 0.112 1.394 -1.336
O -0.776 2.156 -0.505
H -4.289 0.310 -3.441
H -3.412 -0.869 -4.562
H -1.510 -0.928 -3.023
H -3.288 0.941 -1.335
H -1.866 -1.881 1.620
H -2.078 -0.541 2.756
H -0.319 1.442 2.453
H 2.111 1.885 2.297
H 4.781 -1.577 1.684
H 5.779 -0.238 1.079
H 4.572 -0.992 0.015
H 2.732 -2.090 0.828
H 0.325 -2.520 0.987
H -1.520 2.327 -2.482
H 0.881 1.976 -1.827
H 0.413 0.445 -0.912

Vibrational wavenumbers, cm⁻¹: 19, 30, 48, 58, 77, 80, 97, 121, 139, 176, 216, 236, 259, 285, 322, 328, 342, 372, 420, 424, 448, 476, 520, 537, 599, 642, 648, 674, 700, 736, 792, 823, 833, 841, 868, 882, 914, 938, 948, 956, 966, 979, 1006, 1016, 1023, 1032, 1083, 1087, 1123, 1129, 1166, 1169, 1180, 1183, 1197, 1200, 1213, 1227, 1274, 1279, 1288, 1312, 1322, 1328, 1338, 1359, 1370, 1435, 1455, 1467, 1474, 1480, 1506, 1517, 1528, 1555, 1630, 1666, 1698, 1806, 3020, 3067, 3087, 3094, 3116, 3130, 3135, 3147, 3158, 3167, 3176, 3182, 3207, 3215, 3218, 3242
Zero-point energy: 173.3 kcal/mol
Entropy at 298.15 K (vibrations below 60 cm^-1 counted as 60): 563.6 J/(mol K)
Rotational constants (GHz): 0.751, 0.250, 0.229